Enthalpies of isomers (computed, gas phase, 298.15 K)

**C7H7F3O2 (±0.01 eV)**

isomer: relative enthalpy (eV)
COC(=O)/C=C/C=C/C(F)(F)F: 0.000
COC(=O)/C=C\C=C\C(F)(F)F: 0.065
COC(=O)/C=C\C=C/C(F)(F)F: 0.193
COC(=O)/C=C/C=C\C(F)(F)F: 0.138

**C11H12BrNO2 (±0.011 eV)**

C#C[C@@]1(Br)[C@@H]2CC[C@@]21N(C(C)=O)C(C)=O: 0.000
C#C[C@@]1(Br)[C@H]2CC[C@]21N(C(C)=O)C(C)=O: 0.076

**C11H17NO (±0.01 eV)**

CC(=O)C[C@H]1CC[C@@H](CC#N)CC1: 0.079
CC(=O)C[C@H]1CC[C@H](CC#N)CC1: 0.000

**C7H10O4 (±0.009 eV)**

COCC(=O)/C=C\C(=O)OC: 0.124
COCC(=O)/C=C/C(=O)OC: 0.000

**C7H15O6P (±0.03 eV)**

COP(=O)(OC)O[C@@H](C)CCC(=O)O: 0.653
COP(=O)(C[C@@H](O)COC(C)=O)OC: 1.718
COP(=O)(OC)OCCCOC(C)=O: 1.094
CC(C)(C)COC(=O)COP(=O)(O)O: 0.000

**C10H14FN5O (±0.012 eV)**

O=C(Nc1c[nH]nn1)[C@@H]1CN[C@@H]2[C@@H](C1)C[C@H]2F: 0.159
O=C(Nc1c[nH]nn1)[C@@H]1CN[C@H]2[C@@H](C1)C[C@@H]2F: 0.000
O=C(Nc1c[nH]nn1)[C@@H]1CN[C@@H]2[C@@H](C1)C[C@@H]2F: 0.297
O=C(Nc1c[nH]nn1)[C@@H]1CN[C@H]2[C@@H](C1)C[C@H]2F: 0.016

**C6H12NO2P (±0.02 eV)**

CP(C)CO/C=C/C(N)=O: 0.420
CP(C)/C=C/OCC(N)=O: 0.377
CP(C)COC(=O)/C=C\N: 0.000

**C18H30N2O3 (±0.014 eV)**

CC[C@@]1(N)C[C@@H](C)C[C@@H]1/C=C\[C@]1(C(C)=O)CNC[C@@H](C(=O)O)C1: 0.228
CC[C@@]1(N)C[C@@H](C)C[C@H]1/C=C/[C@]1(C(C)=O)CNC[C@H](C(=O)O)C1: 0.097
CC[C@@]1(N)C[C@@H](C)C[C@H]1/C=C\[C@@]1(C(C)=O)CNC[C@H](C(=O)O)C1: 0.174
CC[C@@]1(N)C[C@@H](C)C[C@@H]1/C=C/[C@@]1(C(C)=O)CNC[C@@H](C(=O)O)C1: 0.000